# Computed geometry (isolated molecules, Å, at the energy minimum)

## 3-(2-oxopropyl)pyridine, CC(=O)Cc1cccnc1, C8H9NO

19
CC(=O)Cc1cccnc1 C8H9NO
C -0.391 -1.017 1.095
N 2.305 -0.307 1.284
C 0.271 -1.058 2.312
C 1.652 -0.276 0.119
H -0.153 2.165 -0.864
C 0.313 -0.619 -0.040
H -0.238 -1.364 3.214
C -1.446 0.530 -1.343
H -1.437 -1.281 1.018
C 1.614 -0.695 2.356
C -0.994 1.953 -1.525
H 2.233 0.038 -0.742
H -0.839 -1.483 -1.633
H 2.158 -0.717 3.291
H 0.374 -0.293 -2.150
H -1.813 2.635 -1.324
H -0.644 2.090 -2.549
C -0.364 -0.536 -1.384
O -2.602 0.235 -1.137

Rotational constants (GHz): 2.897, 0.855, 0.758

## O=C1C[C@@H](CO)CN1O, C5H9NO3

18
O=C1C[C@@H](CO)CN1O C5H9NO3
H 1.591 0.898 0.705
H 1.285 1.055 -1.664
H -0.440 2.235 1.122
C -0.446 1.149 1.252
O -0.667 -0.614 -2.810
O -0.556 -2.600 -1.026
C -0.273 -0.373 -1.679
H 0.170 -1.366 1.363
C 0.364 0.874 -1.112
O -0.148 0.800 2.594
H -0.844 1.135 3.161
H -0.282 1.740 -1.255
C 0.577 -1.000 0.424
H -1.430 0.771 0.957
H -0.766 -2.508 -1.974
H 1.556 -1.454 0.253
C 0.621 0.537 0.367
N -0.313 -1.279 -0.678

Rotational constants (GHz): 3.113, 1.131, 0.927

## O=C1OC[C@@H](OC(F)(F)F)[C@H]1CCl, C6H6ClF3O3

19
O=C1OC[C@@H](OC(F)(F)F)[C@H]1CCl C6H6ClF3O3
F -2.736 -0.252 1.040
H 0.902 2.393 0.479
H 1.736 -0.144 1.171
Cl 0.137 -2.409 1.866
H -0.523 0.638 1.364
C -0.123 0.490 0.365
C 1.823 0.070 -0.926
H 1.808 -2.426 0.206
H -0.331 2.324 -0.806
O 1.412 1.327 -1.217
C 1.098 -0.411 0.324
O 2.638 -0.518 -1.568
C 0.424 1.761 -0.270
F -2.620 1.517 -0.162
C 0.866 -1.901 0.320
H 0.185 -2.194 -0.470
F -3.180 -0.361 -1.065
C -2.393 0.196 -0.168
O -1.122 -0.101 -0.483

Rotational constants (GHz): 0.831, 0.586, 0.401